Computed bond lengths and angles (isolated molecules, atoms numbered as in the SMILES, hydrogens last)

C=CC/C=C/O[C@@H](C=C)CC(C)=O:

{"bond": "C1=C2", "length_angstrom": 1.332}
{"bond": "C2-C3", "length_angstrom": 1.501}
{"bond": "C3-C4", "length_angstrom": 1.502}
{"bond": "C4=C5", "length_angstrom": 1.334}
{"bond": "C5-O6", "length_angstrom": 1.360}
{"bond": "O6-C7", "length_angstrom": 1.422}
{"bond": "C7-C8", "length_angstrom": 1.503}
{"bond": "C8=C9", "length_angstrom": 1.330}
{"bond": "C7-C10", "length_angstrom": 1.521}
{"bond": "C10-C11", "length_angstrom": 1.511}
{"bond": "C11-C12", "length_angstrom": 1.506}
{"bond": "C11=O13", "length_angstrom": 1.212}

{"angle": "C1-C2-C3", "value_degrees": 124.4}
{"angle": "C2-C3-C4", "value_degrees": 111.8}
{"angle": "C3-C4-C5", "value_degrees": 121.6}
{"angle": "C4-C5-O6", "value_degrees": 128.5}
{"angle": "C5-O6-C7", "value_degrees": 117.4}
{"angle": "O6-C7-C8", "value_degrees": 112.9}
{"angle": "O6-C7-C10", "value_degrees": 105.3}
{"angle": "C8-C7-C10", "value_degrees": 111.3}
{"angle": "C7-C8-C9", "value_degrees": 124.3}
{"angle": "C7-C10-C11", "value_degrees": 113.7}
{"angle": "C10-C11-C12", "value_degrees": 116.0}
{"angle": "C10-C11-O13", "value_degrees": 122.0}
{"angle": "C12-C11-O13", "value_degrees": 122.0}

C=CC/C=C\O[C@@H](C=C)CC(C)=O:

{"bond": "C1=C2", "length_angstrom": 1.332}
{"bond": "C2-C3", "length_angstrom": 1.508}
{"bond": "C3-C4", "length_angstrom": 1.498}
{"bond": "C4=C5", "length_angstrom": 1.332}
{"bond": "C5-O6", "length_angstrom": 1.363}
{"bond": "O6-C7", "length_angstrom": 1.423}
{"bond": "C7-C8", "length_angstrom": 1.498}
{"bond": "C8=C9", "length_angstrom": 1.331}
{"bond": "C7-C10", "length_angstrom": 1.521}
{"bond": "C10-C11", "length_angstrom": 1.521}
{"bond": "C11-C12", "length_angstrom": 1.500}
{"bond": "C11=O13", "length_angstrom": 1.212}

{"angle": "C1-C2-C3", "value_degrees": 125.8}
{"angle": "C2-C3-C4", "value_degrees": 115.0}
{"angle": "C3-C4-C5", "value_degrees": 123.5}
{"angle": "C4-C5-O6", "value_degrees": 121.0}
{"angle": "C5-O6-C7", "value_degrees": 115.4}
{"angle": "O6-C7-C8", "value_degrees": 112.4}
{"angle": "O6-C7-C10", "value_degrees": 105.4}
{"angle": "C8-C7-C10", "value_degrees": 112.3}
{"angle": "C7-C8-C9", "value_degrees": 124.5}
{"angle": "C7-C10-C11", "value_degrees": 109.0}
{"angle": "C10-C11-C12", "value_degrees": 117.3}
{"angle": "C10-C11-O13", "value_degrees": 119.9}
{"angle": "C12-C11-O13", "value_degrees": 122.8}

Nc1cnc(-c2ccccc2)cn1:

{"bond": "N1-C2", "length_angstrom": 1.377}
{"bond": "C2:C3", "length_angstrom": 1.406}
{"bond": "C3:N4", "length_angstrom": 1.319}
{"bond": "N4:C5", "length_angstrom": 1.346}
{"bond": "C5-C6", "length_angstrom": 1.477}
{"bond": "C6:C7", "length_angstrom": 1.397}
{"bond": "C7:C8", "length_angstrom": 1.390}
{"bond": "C8:C9", "length_angstrom": 1.390}
{"bond": "C9:C10", "length_angstrom": 1.391}
{"bond": "C10:C11", "length_angstrom": 1.388}
{"bond": "C5:C12", "length_angstrom": 1.391}
{"bond": "C12:N13", "length_angstrom": 1.335}
{"bond": "N13:C2", "length_angstrom": 1.328}
{"bond": "C11:C6", "length_angstrom": 1.397}

{"angle": "N1-C2-C3", "value_degrees": 121.4}
{"angle": "N1-C2-N13", "value_degrees": 117.7}
{"angle": "C3-C2-N13", "value_degrees": 120.9}
{"angle": "C2-C3-N4", "value_degrees": 122.1}
{"angle": "C3-N4-C5", "value_degrees": 117.6}
{"angle": "N4-C5-C6", "value_degrees": 117.7}
{"angle": "N4-C5-C12", "value_degrees": 119.6}
{"angle": "C6-C5-C12", "value_degrees": 122.6}
{"angle": "C5-C6-C7", "value_degrees": 121.4}
{"angle": "C5-C6-C11", "value_degrees": 119.7}
{"angle": "C7-C6-C11", "value_degrees": 118.9}
{"angle": "C6-C7-C8", "value_degrees": 120.6}
{"angle": "C7-C8-C9", "value_degrees": 120.2}
{"angle": "C8-C9-C10", "value_degrees": 119.6}

COC(=O)CN(C)/C=C/N(C)C:

{"bond": "C1-O2", "length_angstrom": 1.432}
{"bond": "O2-C3", "length_angstrom": 1.345}
{"bond": "C3=O4", "length_angstrom": 1.202}
{"bond": "C3-C5", "length_angstrom": 1.523}
{"bond": "C5-N6", "length_angstrom": 1.432}
{"bond": "N6-C7", "length_angstrom": 1.454}
{"bond": "N6-C8", "length_angstrom": 1.402}
{"bond": "C8=C9", "length_angstrom": 1.343}
{"bond": "C9-N10", "length_angstrom": 1.406}
{"bond": "N10-C11", "length_angstrom": 1.452}
{"bond": "N10-C12", "length_angstrom": 1.444}

{"angle": "C1-O2-C3", "value_degrees": 114.4}
{"angle": "O2-C3-O4", "value_degrees": 123.7}
{"angle": "O2-C3-C5", "value_degrees": 110.6}
{"angle": "O4-C3-C5", "value_degrees": 125.7}
{"angle": "C3-C5-N6", "value_degrees": 115.1}
{"angle": "C5-N6-C7", "value_degrees": 115.6}
{"angle": "C5-N6-C8", "value_degrees": 116.6}
{"angle": "C7-N6-C8", "value_degrees": 115.0}
{"angle": "N6-C8-C9", "value_degrees": 125.9}
{"angle": "C8-C9-N10", "value_degrees": 125.7}
{"angle": "C9-N10-C11", "value_degrees": 112.5}
{"angle": "C9-N10-C12", "value_degrees": 115.4}
{"angle": "C11-N10-C12", "value_degrees": 112.0}

NN[C@@H]1CN[C@@H]1OCN1CCCC[C@H]2CCCCC[C@@H]21:

{"bond": "N1-N2", "length_angstrom": 1.432}
{"bond": "N2-C3", "length_angstrom": 1.439}
{"bond": "C3-C4", "length_angstrom": 1.538}
{"bond": "C4-N5", "length_angstrom": 1.485}
{"bond": "N5-C6", "length_angstrom": 1.472}
{"bond": "C6-O7", "length_angstrom": 1.398}
{"bond": "O7-C8", "length_angstrom": 1.449}
{"bond": "C8-N9", "length_angstrom": 1.406}
{"bond": "N9-C10", "length_angstrom": 1.451}
{"bond": "C10-C11", "length_angstrom": 1.530}
{"bond": "C11-C12", "length_angstrom": 1.535}
{"bond": "C12-C13", "length_angstrom": 1.531}
{"bond": "C13-C14", "length_angstrom": 1.537}
{"bond": "C14-C15", "length_angstrom": 1.537}
{"bond": "C15-C16", "length_angstrom": 1.532}
{"bond": "C16-C17", "length_angstrom": 1.527}
{"bond": "C17-C18", "length_angstrom": 1.525}
{"bond": "C18-C19", "length_angstrom": 1.530}
{"bond": "C19-C20", "length_angstrom": 1.534}
{"bond": "C6-C3", "length_angstrom": 1.553}
{"bond": "C20-N9", "length_angstrom": 1.463}
{"bond": "C20-C14", "length_angstrom": 1.539}

{"angle": "N1-N2-C3", "value_degrees": 109.0}
{"angle": "N2-C3-C4", "value_degrees": 114.3}
{"angle": "N2-C3-C6", "value_degrees": 117.9}
{"angle": "C4-C3-C6", "value_degrees": 86.8}
{"angle": "C3-C4-N5", "value_degrees": 90.4}
{"angle": "C4-N5-C6", "value_degrees": 91.9}
{"angle": "N5-C6-O7", "value_degrees": 113.9}
{"angle": "N5-C6-C3", "value_degrees": 90.3}
{"angle": "O7-C6-C3", "value_degrees": 112.8}
{"angle": "C6-O7-C8", "value_degrees": 110.6}
{"angle": "O7-C8-N9", "value_degrees": 114.2}
{"angle": "C8-N9-C10", "value_degrees": 116.9}
{"angle": "C8-N9-C20", "value_degrees": 120.4}
{"angle": "C10-N9-C20", "value_degrees": 116.1}

NN[C@@H]1CN[C@H]1OCN1CCCC[C@@H]2CCCCC[C@@H]21:

{"bond": "N1-N2", "length_angstrom": 1.428}
{"bond": "N2-C3", "length_angstrom": 1.444}
{"bond": "C3-C4", "length_angstrom": 1.540}
{"bond": "C4-N5", "length_angstrom": 1.487}
{"bond": "N5-C6", "length_angstrom": 1.469}
{"bond": "C6-O7", "length_angstrom": 1.399}
{"bond": "O7-C8", "length_angstrom": 1.415}
{"bond": "C8-N9", "length_angstrom": 1.435}
{"bond": "N9-C10", "length_angstrom": 1.452}
{"bond": "C10-C11", "length_angstrom": 1.534}
{"bond": "C11-C12", "length_angstrom": 1.532}
{"bond": "C12-C13", "length_angstrom": 1.530}
{"bond": "C13-C14", "length_angstrom": 1.535}
{"bond": "C14-C15", "length_angstrom": 1.537}
{"bond": "C15-C16", "length_angstrom": 1.531}
{"bond": "C16-C17", "length_angstrom": 1.530}
{"bond": "C17-C18", "length_angstrom": 1.530}
{"bond": "C18-C19", "length_angstrom": 1.530}
{"bond": "C19-C20", "length_angstrom": 1.534}
{"bond": "C6-C3", "length_angstrom": 1.527}
{"bond": "C20-N9", "length_angstrom": 1.465}
{"bond": "C20-C14", "length_angstrom": 1.539}

{"angle": "N1-N2-C3", "value_degrees": 113.1}
{"angle": "N2-C3-C4", "value_degrees": 116.8}
{"angle": "N2-C3-C6", "value_degrees": 115.8}
{"angle": "C4-C3-C6", "value_degrees": 86.1}
{"angle": "C3-C4-N5", "value_degrees": 88.7}
{"angle": "C4-N5-C6", "value_degrees": 90.2}
{"angle": "N5-C6-O7", "value_degrees": 115.9}
{"angle": "N5-C6-C3", "value_degrees": 89.8}
{"angle": "O7-C6-C3", "value_degrees": 113.8}
{"angle": "C6-O7-C8", "value_degrees": 113.1}
{"angle": "O7-C8-N9", "value_degrees": 112.2}
{"angle": "C8-N9-C10", "value_degrees": 114.5}
{"angle": "C8-N9-C20", "value_degrees": 115.8}
{"angle": "C10-N9-C20", "value_degrees": 117.8}